**Calculated enthalpies of isomers of C13H22N2S (gas phase, 298.15 K, from a machine-learned potential, ±1.1 kJ/mol)**

| isomer | relative enthalpy (kJ/mol) |
| --- | --- |
| C#C[C@@]12C[C@@H](N(C)C)C[C@@H](N)C[C@@H]1CCS2 | 5.1 |
| C#C[C@@]12C[C@@H](N(C)C)C[C@H](N)C[C@H]1CCS2 | 4.1 |
| C#C[C@@]12C[C@@H](N(C)C)C[C@@H](N)C[C@H]1CCS2 | 3.9 |
| C#C[C@@]12C[C@H](N(C)C)C[C@@H](N)C[C@@H]1CCS2 | 0.0 |